Geometry of C[C@H]1[C@H](C=O)CSC[C@@H]1Sc1ncno1, C9H12N2O2S2, calculated (isolated molecules, Å, at the energy minimum)

Rotational constants (GHz): 0.987, 0.273, 0.229

27
C[C@H]1[C@H](C=O)CSC[C@@H]1Sc1ncno1
C 0.113 -1.439 -0.790
H 0.095 -0.541 1.905
H 0.948 1.807 1.810
O -1.931 -0.175 3.511
N 1.869 0.517 -2.644
C -1.835 -0.120 1.097
C -2.200 -1.498 0.532
H -2.314 0.632 0.461
H 0.472 -2.221 -0.118
S -1.628 -1.713 -1.157
H -0.501 2.300 0.940
H -3.282 -1.630 0.516
H 0.641 -1.521 -1.738
H 0.033 0.703 -0.889
C 0.350 -0.065 -0.182
S 2.151 0.160 0.064
C -0.330 0.160 1.178
C 2.813 0.780 -3.607
C -0.108 1.589 1.670
O 3.915 0.638 -1.803
C 2.611 0.446 -1.578
H -3.605 0.014 2.420
H -0.609 1.752 2.620
N 4.039 0.866 -3.189
H 2.572 0.910 -4.648
H -1.775 -2.284 1.161
C -2.503 -0.068 2.455